**Computed conformers (gas phase, atoms numbered as in the SMILES, hydrogens last, machine-learned potential, ±0.1 kcal/mol)**

CS[C@@H]1CCC[C@@H]1C(=O)O:

conformer  shape                                                    ΔE (kcal/mol)
1          C1-S2-C3-C4 -177°; C6-C7-C8-O9 -36°; C7-C8-O10-H22 177°  0.00
2          C1-S2-C3-C4 -78°; C6-C7-C8-O9 -5°; C7-C8-O10-H22 178°    1.03
3          C1-S2-C3-C4 58°; C6-C7-C8-O9 -19°; C7-C8-O10-H22 176°    1.12
4          C1-S2-C3-C4 -60°; C6-C7-C8-O9 -32°; C7-C8-O10-H22 177°   1.46
5          C1-S2-C3-C4 -80°; C6-C7-C8-O9 169°; C7-C8-O10-H22 -177°  2.13

CS[C@@H]1CCC[C@H]1C(=O)O:

conformer  shape                                                    ΔE (kcal/mol)
1          C1-S2-C3-C4 -175°; C6-C7-C8-O9 96°; C7-C8-O10-H22 177°   0.00
2          C1-S2-C3-C4 -74°; C6-C7-C8-O9 101°; C7-C8-O10-H22 178°   0.27
3          C1-S2-C3-C4 -173°; C6-C7-C8-O9 16°; C7-C8-O10-H22 -178°  0.57
4          C1-S2-C3-C4 -66°; C6-C7-C8-O9 89°; C7-C8-O10-H22 177°    0.66
5          C1-S2-C3-C4 -70°; C6-C7-C8-O9 22°; C7-C8-O10-H22 -177°   1.00

C=C[C@@H](N)OC/C=C/c1cccs1:

conformer  shape                                                                                       ΔE (kcal/mol)
1          C1-C2-C3-N4 -113°; C2-C3-N4-H18 178°; C2-C3-O5-C6 81°; C3-O5-C6-C7 -168°; O5-C6-C7-C8 3°    0.00
2          C1-C2-C3-N4 127°; C2-C3-N4-H18 59°; C2-C3-O5-C6 74°; C3-O5-C6-C7 178°; O5-C6-C7-C8 124°     0.70
3          C1-C2-C3-N4 19°; C2-C3-N4-H18 179°; C2-C3-O5-C6 83°; C3-O5-C6-C7 -176°; O5-C6-C7-C8 3°      1.37
4          C1-C2-C3-N4 -111°; C2-C3-N4-H18 178°; C2-C3-O5-C6 81°; C3-O5-C6-C7 -177°; O5-C6-C7-C8 126°  1.47
5          C1-C2-C3-N4 127°; C2-C3-N4-H18 59°; C2-C3-O5-C6 73°; C3-O5-C6-C7 173°; O5-C6-C7-C8 125°     1.79

C=C[C@@H](N)OC/C=C\c1cccs1:

conformer  shape                                                                                      ΔE (kcal/mol)
1          C1-C2-C3-N4 129°; C2-C3-N4-H18 177°; C2-C3-O5-C6 74°; C3-O5-C6-C7 76°; O5-C6-C7-C8 -120°   0.00
2          C1-C2-C3-N4 127°; C2-C3-N4-H18 177°; C2-C3-O5-C6 71°; C3-O5-C6-C7 177°; O5-C6-C7-C8 -159°  0.87
3          C1-C2-C3-N4 128°; C2-C3-N4-H18 176°; C2-C3-O5-C6 71°; C3-O5-C6-C7 174°; O5-C6-C7-C8 155°   0.89
4          C1-C2-C3-N4 19°; C2-C3-N4-H18 179°; C2-C3-O5-C6 80°; C3-O5-C6-C7 -179°; O5-C6-C7-C8 150°   1.86

Nc1ccc(C/N=C/CF)cc1:

conformer  shape                                                                     ΔE (kcal/mol)
1          H13-N1-C2-C3 156°; C4-C5-C6-N7 59°; C5-C6-N7-C8 116°; N7-C8-C9-F10 -138°  0.00
2          H13-N1-C2-C3 157°; C4-C5-C6-N7 70°; C5-C6-N7-C8 115°; N7-C8-C9-F10 -139°  0.00
3          H13-N1-C2-C3 27°; C4-C5-C6-N7 130°; C5-C6-N7-C8 -118°; N7-C8-C9-F10 139°  0.05
4          H13-N1-C2-C3 -157°; C4-C5-C6-N7 58°; C5-C6-N7-C8 123°; N7-C8-C9-F10 138°  0.10
5          H13-N1-C2-C3 -27°; C4-C5-C6-N7 -50°; C5-C6-N7-C8 -121°; N7-C8-C9-F10 2°   2.13

Nc1ccc(C/N=C\CF)cc1:

conformer  shape                                                                      ΔE (kcal/mol)
1          H13-N1-C2-C3 -156°; C4-C5-C6-N7 -132°; C5-C6-N7-C8 70°; N7-C8-C9-F10 163°  0.00
2          H13-N1-C2-C3 27°; C4-C5-C6-N7 130°; C5-C6-N7-C8 -72°; N7-C8-C9-F10 -165°   0.01
3          H13-N1-C2-C3 -27°; C4-C5-C6-N7 48°; C5-C6-N7-C8 69°; N7-C8-C9-F10 164°     0.03